Computed conformers of NCc1cnc(Br)nc1 (gas phase, atoms numbered as in the SMILES, hydrogens last, machine-learned potential, ±0.004 eV):

conformer,shape,relative energy (eV)
1,H10-N1-C2-C3 -68°; N1-C2-C3-C4 131°,0.000
2,H10-N1-C2-C3 -59°; N1-C2-C3-C4 90°,0.026